**Reaction energies, calculated (isolated molecules, 298.15 K, machine-learned potential, ±0.03 eV)**

reaction,ΔH (eV),ΔG (eV)
C=CC=CCC(=O)OC + Cl = COC(=O)CC=CC(C)Cl,-0.573,-0.113
C=CC=CCC(=O)OC + Br = C=CCC(Br)CC(=O)OC,-0.600,-0.117
C=CC=CCC(=O)OC + O = C=CCC(O)CC(=O)OC,-0.413,0.090
C=CC=CCC(=O)OC + BrBr = COC(=O)CC=CC(Br)CBr,-1.100,-0.606
C=CCOC(=O)O + CN = C=CCOC(=O)NC + O,-0.387,-0.380
C=CCOC(=O)O + Br = CC(Br)COC(=O)O,-0.866,-0.396
C=CCOC(=O)O + ClCl = C=CC(Cl)OC(=O)O + Cl,-1.268,-1.247
C=CCOC(=O)O + C = C=CC + COC(=O)O,0.154,0.065
COP(=O)(OC)C1CCCC(S)C1 + O = CO + COP(=O)(O)C1CCCC(S)C1,0.149,0.102
COP(=O)(OC)C1CCCC(S)C1 + ClCl = COP(=O)(OC)C1CCC(Cl)C(S)C1 + Cl,-1.391,-1.335
COP(=O)(OC)C1CCCC(S)C1 + ClCl = COP(=O)(OC)C1CC(S)CCC1Cl + Cl,-1.323,-1.283